Calculated bond strengths (gas phase, 298.15 K, ±0.5 kcal/mol)

**O=[N+]([O-])N1CCC(O)CC1**

bond: radicals formed, bond dissociation enthalpy (kcal/mol)
- C-O: O=[N+]([O-])N1CC[CH]CC1 + [OH], 95.9
- C-H: O=[N+]([O-])N1[CH]CC(O)CC1 + [H], 94.5
- C-H: O=[N+]([O-])N1C[CH]C(O)CC1 + [H], 101.3
- C-H: O=[N+]([O-])N1CC[C](O)CC1 + [H], 94.9
- O-H: [O]C1CCN([N+](=O)[O-])CC1 + [H], 106.6
- N-N: O=[N+][O-] + OC1CC[N]CC1, 49.1

**CSCCCCCC(=O)O**

- C-S: [CH3] + O=C(O)CCCCC[S], 73.3
- C-S: C[S] + [CH2]CCCCC(=O)O, 72.8
- C-C: [CH2]SC + [CH2]CCCC(=O)O, 81.5
- C-C: [CH2]CSC + [CH2]CCC(=O)O, 88.3
- C-C: [CH2]CCSC + [CH2]CC(=O)O, 89.3
- C-C: [CH2]CCCSC + [CH2]C(=O)O, 86.2
- C-C: [CH2]CCCCSC + O=[C]O, 93.4
- C-O: CSCCCCC[C]=O + [OH], 109.5
- C-H: [CH2]SCCCCCC(=O)O + [H], 93.1
- C-H: CS[CH]CCCCC(=O)O + [H], 92.6
- C-H: CSC[CH]CCCC(=O)O + [H], 96.6
- C-H: CSCC[CH]CCC(=O)O + [H], 99.5
- C-H: CSCCC[CH]CC(=O)O + [H], 99.3
- C-H: CSCCCC[CH]C(=O)O + [H], 94.1
- O-H: CSCCCCCC([O])=O + [H], 109.6